## Geometry (computed, isolated molecules, Å, at the energy minimum)

39
C13H18N4O2S2
O 4.387 2.019 -0.253
C -3.107 0.869 -0.387
O -1.907 2.176 1.869
C 3.403 3.092 -0.233
C -0.705 -2.107 -0.778
N -2.940 -1.554 -1.573
N 1.455 0.826 1.865
H -1.222 -3.188 -2.594
H 1.656 0.321 2.718
H -4.825 -1.119 -2.262
H 3.242 3.439 -1.251
H 0.013 0.131 0.497
C 2.149 2.510 0.382
H 1.333 -2.215 -1.473
C -0.407 -2.506 0.675
C 2.646 1.442 1.330
N -4.139 0.445 -1.116
C -0.925 1.561 1.506
H 0.927 -0.603 -0.930
H -1.280 -2.984 1.121
H 1.550 2.023 -0.389
H 0.413 -3.225 0.685
C 0.437 1.867 2.131
N -0.877 0.600 0.545
H -0.121 -1.671 1.311
H -3.193 1.836 0.081
C -1.896 -1.149 -0.846
H 3.828 3.891 0.373
H -0.170 -4.062 -1.469
C 0.529 -1.479 -1.442
H 3.284 1.896 2.095
C -1.026 -3.391 -1.544
S 1.052 3.469 1.445
H -1.901 -3.889 -1.136
H 0.261 2.022 3.194
C -1.951 0.107 -0.212
H 0.298 -1.188 -2.467
S 3.728 0.539 0.200
C -3.998 -0.753 -1.669
SMILES: CC(C)(C)c1ncncc1NC(=O)[C@H]1N[C@H]2SOC[C@@H]2S1

39
C13H18N4O2S2
H 0.681 0.051 -4.393
H -0.418 -1.278 -2.581
H -0.170 1.418 3.061
S -3.574 -1.221 1.390
C 1.966 0.085 -0.471
C -0.195 0.428 2.609
H 3.531 -0.496 0.884
O -3.996 -1.880 2.872
C -0.735 -0.343 -2.119
H -2.122 0.873 2.114
C 0.311 0.755 -2.366
C 3.860 -0.179 -2.313
H -3.190 -0.354 4.034
C 1.131 0.254 1.863
H -3.213 -1.995 4.741
H -1.078 2.392 -2.188
C -1.691 -1.673 3.195
H -0.936 -0.545 -1.067
H -1.497 -2.743 3.157
H 0.607 2.863 -1.962
C 1.680 0.331 -1.828
H -0.268 2.054 -0.666
H 1.115 1.732 -4.135
C 3.267 -0.300 -0.143
H -1.680 -0.045 -2.573
C -3.051 -1.420 3.833
N 2.652 0.189 -2.732
N 0.972 0.195 0.512
N -1.366 0.293 1.771
N 4.223 -0.434 -1.062
C -1.807 -1.101 1.772
C -0.129 2.089 -1.745
H -0.593 1.274 -4.237
H 4.622 -0.281 -3.074
C 0.389 0.964 -3.879
H -1.206 -1.678 1.071
S -0.291 -0.831 3.963
O 2.180 0.211 2.472
H 0.020 0.347 0.220
SMILES: CC(C)(C)c1ncncc1NC(=O)[C@H]1N[C@@H]2SOC[C@@H]2S1

38
C12H15N7O4
H -2.585 0.202 -1.441
C 2.453 2.444 1.384
N 1.417 3.130 3.112
N 1.345 3.041 1.758
C 2.868 2.068 0.011
H -3.227 -0.282 2.168
H -1.152 -5.135 0.249
N 1.962 2.433 -0.932
H 0.608 -2.951 -2.760
C -0.971 -4.180 -0.225
C -1.347 -1.917 -0.197
C -0.007 -2.999 -1.870
H -1.446 1.106 1.457
C -0.978 0.352 0.825
N 2.517 2.608 3.548
C -2.017 -0.717 0.458
N -0.208 -4.192 -1.315
H -3.475 -1.919 1.536
C -3.048 -0.129 -0.513
H 2.911 1.336 -2.372
C 1.993 1.905 -2.257
C -2.731 -1.151 1.736
N -1.541 -3.123 0.349
H -2.029 -1.552 2.465
N 3.181 2.175 2.470
O 1.764 -0.535 -1.211
C -0.556 -1.846 -1.344
O -0.356 -0.641 -2.014
H 1.909 2.687 -3.003
H -3.533 0.729 -0.047
H 4.073 1.712 2.535
O 3.922 1.502 -0.186
H 1.135 2.914 -0.610
H -0.591 0.866 -0.053
H -0.142 -0.079 1.377
O 0.841 1.084 -2.495
H -3.816 -0.865 -0.750
C 0.855 -0.083 -1.842
SMILES: CC(C)(C)c1ncncc1OC(=O)OCNC(=O)c1nnn[nH]1

28
C8H13N7
H -1.744 2.119 0.508
C -0.906 1.445 0.327
H -0.870 0.601 2.924
N 2.289 0.988 -0.881
H -0.709 1.451 -0.744
C 0.618 -0.699 -1.660
N 2.820 1.823 -2.876
C -0.083 -0.887 0.792
N 0.383 -1.576 1.822
N 1.929 0.887 -3.077
H -0.027 1.842 0.835
C 1.396 -2.302 1.286
H -1.946 -0.777 2.746
H 3.663 2.486 -1.143
C -1.679 0.189 2.324
H -3.303 0.123 0.161
H -2.708 -1.514 0.462
H -0.375 -0.336 -1.908
H -2.215 -0.644 -0.991
H 0.854 -1.521 -2.331
N 1.592 -2.120 -0.003
N 0.629 -1.215 -0.315
N 3.009 1.856 -1.574
C -1.262 0.053 0.859
C 1.621 0.392 -1.856
H -2.539 0.856 2.384
C -2.438 -0.535 0.070
H 2.001 -2.984 1.857
SMILES: CC(C)(C)c1ncnn1Cc1nn[nH]n1

42
C16H18N6OS
H -2.760 3.390 -0.785
H -0.714 1.777 1.804
N 1.979 0.056 -1.165
H 1.237 1.935 1.447
C 1.613 -4.268 -3.013
C -0.079 1.239 -0.912
C -2.160 2.591 -1.221
H -2.067 1.006 0.991
C -0.157 3.644 -0.224
H -2.552 -1.969 2.185
C 0.287 -0.189 -2.642
H 2.153 -4.769 -3.798
N -0.341 -2.127 0.432
C 0.504 -0.692 2.402
C 0.775 -2.662 0.113
C -0.447 -1.486 1.668
C -0.132 -0.274 3.551
C 0.956 -3.300 -1.177
N -0.527 0.663 -2.022
N -1.402 -0.767 3.539
C -0.957 2.336 -0.313
H -0.805 4.435 0.154
H 0.235 0.342 4.352
H -2.776 1.701 -1.323
H -0.089 -0.695 -3.520
C -1.614 -1.489 2.397
C 1.190 0.838 -0.429
C 1.816 1.212 0.888
H 3.011 -4.047 -1.263
N 0.372 -3.913 -3.231
N 1.543 -0.456 -2.309
H 2.808 1.624 0.703
H 0.704 3.576 0.438
H -2.156 2.717 1.430
H -1.849 2.893 -2.220
C -1.495 1.930 1.064
H 1.648 -2.669 0.763
C 2.047 -3.908 -1.716
S 2.134 -0.226 1.963
H 0.198 3.941 -1.211
O -0.055 -3.296 -2.062
H -2.074 -0.641 4.272
SMILES: CC(C)(C)c1ncnnc1CSc1c[nH]cc1/N=C/c1ccno1

42
C16H18N6OS
C -0.350 -1.519 1.615
H -2.367 -4.117 0.532
C -2.021 -3.084 0.516
C 2.302 2.613 -1.182
H -1.814 -2.822 -0.518
H 0.691 -0.340 -1.428
C 0.061 -0.645 0.569
N 0.610 0.535 0.849
N 0.706 0.955 2.110
H 0.072 -4.819 0.752
C 1.120 2.224 -3.489
H 1.599 2.275 -0.440
C -1.172 -3.568 2.787
C -1.998 2.208 -0.213
H -2.602 1.897 0.621
C 3.629 3.071 -0.998
C 0.223 0.155 3.043
N 4.221 3.362 -2.130
N -0.126 2.028 -3.293
C -0.098 -0.871 -0.900
H 0.713 -3.420 -0.104
O 3.289 3.083 -3.116
C 0.378 -3.779 0.867
C -0.797 -2.967 1.432
H 4.175 3.201 -0.079
H -1.454 -4.611 2.637
C -1.489 1.469 -1.259
H -0.074 -1.917 -1.185
H -2.833 -2.447 0.865
S -1.712 -0.241 -1.493
H -1.846 4.258 0.226
N -1.597 3.497 -0.376
H 1.501 2.022 -4.486
H 1.227 -3.748 1.550
H -0.342 -3.527 3.488
C 2.148 2.646 -2.534
H 0.265 0.525 4.058
C -0.723 2.364 -2.069
H -2.011 -3.041 3.236
N -0.274 -1.073 2.859
H -0.414 4.555 -1.819
C -0.816 3.611 -1.500
SMILES: CC(C)(C)c1ncnnc1CSc1c[nH]cc1/N=C\c1ccno1